**Calculated geometry and vibrations (isolated molecules, Å, at the energy minimum)**

**O=CC[C@@H]([SiH3])Cc1ccncc1, C9H13NOSi**

25
O=CC[C@@H]([SiH3])Cc1ccncc1 C9H13NOSi
O -1.0886 -2.2286 1.7217
C -0.8933 -2.3583 0.5352
C -1.0952 -1.2603 -0.4655
C -1.3780 0.1098 0.1490
Si -2.8690 0.1230 1.3171
C -0.1445 0.7057 0.8604
C 1.0642 0.7691 -0.0308
C 1.1242 1.6454 -1.1132
C 2.2397 1.6336 -1.9389
N 3.2863 0.8199 -1.7663
C 3.2271 -0.0130 -0.7260
C 2.1535 -0.0751 0.1568
H -0.5613 -3.3289 0.1280
H -0.2153 -1.2398 -1.1172
H -1.9240 -1.5790 -1.1071
H -1.6386 0.7773 -0.6778
H -3.7659 -1.0118 1.0175
H -3.6200 1.3767 1.0772
H -2.4633 0.1036 2.7321
H -0.3901 1.7132 1.2048
H 0.0858 0.1127 1.7456
H 0.3128 2.3331 -1.3138
H 2.3003 2.3095 -2.7822
H 4.0812 -0.6646 -0.5905
H 2.1720 -0.7731 0.9838

Frequencies (harmonic, cm-1): 29, 38, 85, 94, 130, 153, 183, 199, 256, 320, 348, 385, 388, 505, 566, 616, 648, 678, 691, 724, 758, 786, 815, 853, 878, 888, 941, 951, 955, 963, 981, 983, 1005, 1008, 1074, 1090, 1092, 1110, 1169, 1205, 1237, 1248, 1257, 1276, 1330, 1352, 1377, 1388, 1415, 1446, 1451, 1494, 1531, 1610, 1647, 1772, 2226, 2247, 2275, 2943, 3015, 3032, 3038, 3049, 3096, 3168, 3169, 3184, 3187
Zero-point energy: 124.4 kcal/mol
Entropy at 298.15 K (vibrations below 60 cm^-1 counted as 60): 463.4 J/(mol K)
Rotational constants (GHz): 1.655, 0.465, 0.406

**O=CCCCCC(=O)O, C6H10O3**

19
O=CCCCCC(=O)O C6H10O3
O -1.1676 -1.1229 -1.4481
C -0.6204 -0.1382 -1.8872
C -0.5577 1.1895 -1.1904
C -1.0576 1.1942 0.2485
C -0.0606 0.7105 1.3027
C 0.2515 -0.7818 1.2999
C 1.3097 -1.1912 0.3174
O 1.9163 -0.4593 -0.4254
O 1.5375 -2.5163 0.3622
H -0.1418 -0.1684 -2.8818
H 0.4697 1.5509 -1.2628
H -1.1605 1.8669 -1.8060
H -1.3318 2.2187 0.5034
H -1.9702 0.5985 0.3106
H 0.8715 1.2706 1.2086
H -0.4764 0.9553 2.2809
H -0.6365 -1.3767 1.0844
H 0.6073 -1.1016 2.2813
H 2.2175 -2.6988 -0.2980

Frequencies (harmonic, cm-1): 51, 76, 119, 134, 152, 213, 249, 320, 394, 480, 523, 610, 652, 667, 705, 773, 855, 893, 907, 955, 1028, 1052, 1103, 1133, 1170, 1203, 1244, 1292, 1299, 1330, 1388, 1398, 1410, 1422, 1437, 1450, 1459, 1487, 1490, 1776, 1806, 2938, 3018, 3042, 3045, 3055, 3080, 3086, 3094, 3105, 3774
Zero-point energy: 99.1 kcal/mol
Entropy at 298.15 K (vibrations below 60 cm^-1 counted as 60): 405.0 J/(mol K)
Rotational constants (GHz): 2.196, 1.372, 1.102